**Geometry, computed (gas phase, Å, at the energy minimum)**

**C[Si](C)(C)[C@H]1COC[C@@H](NC(=O)C2(CS(C)(=O)=O)CC2)[C@@H]1B(O)O, C14H28BNO6SSi**

52
C14H28BNO6SSi
C -0.878 -1.817 3.572
Si -0.798 0.043 3.742
C -2.126 0.614 4.928
C 0.886 0.518 4.404
C -1.078 0.866 2.062
C -1.048 2.388 2.188
O -1.253 3.060 0.954
C -0.252 2.734 0.015
C -0.296 1.245 -0.285
N 0.684 0.837 -1.283
C 0.453 0.917 -2.616
O -0.447 1.591 -3.088
C 1.373 0.081 -3.475
C 1.743 -1.290 -2.971
S 0.422 -2.515 -3.104
C -1.102 -1.633 -3.199
O 0.607 -3.213 -4.342
O 0.403 -3.273 -1.870
C 2.419 0.853 -4.256
C 1.238 0.269 -4.961
C -0.060 0.425 0.996
B -0.060 -1.093 0.553
O -1.240 -1.674 0.187
O 1.151 -1.715 0.411
H -1.797 -2.138 3.082
H -0.843 -2.277 4.561
H -0.035 -2.212 3.003
H -3.120 0.365 4.556
H -2.089 1.692 5.087
H -2.004 0.133 5.900
H 1.681 0.216 3.720
H 1.071 0.024 5.359
H 0.972 1.593 4.567
H -2.080 0.577 1.722
H -1.838 2.745 2.847
H -0.082 2.706 2.605
H -0.455 3.311 -0.885
H 0.742 3.000 0.400
H -1.289 1.021 -0.685
H 1.464 0.292 -0.956
H 2.531 -1.726 -3.586
H 2.064 -1.306 -1.932
H -1.282 -1.093 -2.273
H -1.848 -2.413 -3.334
H -1.087 -0.964 -4.054
H 3.384 0.384 -4.380
H 2.436 1.922 -4.108
H 1.391 -0.607 -5.574
H 0.461 0.949 -5.274
H 0.948 0.679 1.351
H -1.124 -2.547 -0.201
H 1.086 -2.545 -0.077

Rotational constants (GHz): 0.372, 0.129, 0.108

**C[Si](C)(C)[C@H]1COC[C@@H]1CN, C8H19NOSi**

30
C8H19NOSi
C 0.337 -1.985 -1.503
Si 0.549 -0.136 -1.320
C 2.341 0.259 -0.978
C 0.009 0.714 -2.897
C -0.538 0.479 0.088
C -2.040 0.407 -0.231
O -2.692 0.210 1.013
C -1.879 -0.732 1.689
C -0.427 -0.310 1.424
C 0.111 0.542 2.563
N 1.509 0.903 2.331
H 0.734 -2.521 -0.639
H 0.874 -2.341 -2.384
H -0.710 -2.267 -1.619
H 2.508 1.337 -0.945
H 2.663 -0.159 -0.024
H 2.981 -0.147 -1.764
H -1.028 0.479 -3.144
H 0.628 0.403 -3.740
H 0.093 1.798 -2.808
H -0.295 1.529 0.286
H -2.270 -0.439 -0.894
H -2.432 1.315 -0.681
H -2.065 -1.737 1.292
H -2.148 -0.713 2.744
H 0.214 -1.190 1.332
H -0.555 1.405 2.690
H 0.073 -0.039 3.486
H 1.588 1.502 1.519
H 1.866 1.435 3.114

Rotational constants (GHz): 1.141, 0.760, 0.571

**C[Si](C)(C)[C@H]1COC[C@H]2C[C@@]21S(N)(=O)=O, C9H19NO3SSi**

34
C9H19NO3SSi
C -2.080 1.044 -2.206
Si -1.660 0.027 -0.690
C -2.559 0.797 0.759
C -2.202 -1.739 -0.912
C 0.241 0.043 -0.655
C 0.966 1.459 -0.573
O 1.961 1.613 0.460
C 3.046 0.639 0.553
C 2.522 -0.564 -0.154
C 2.051 -1.974 0.021
C 1.081 -0.828 0.252
S 0.641 -0.812 1.986
N 0.246 0.697 2.451
O -0.569 -1.572 2.081
O 1.803 -1.193 2.727
H -1.627 0.623 -3.106
H -1.732 2.075 -2.110
H -3.159 1.078 -2.364
H -3.616 0.871 0.494
H -2.223 1.812 0.981
H -2.496 0.180 1.656
H -1.722 -2.195 -1.780
H -3.281 -1.798 -1.061
H -1.944 -2.324 -0.030
H 0.436 -0.333 -1.668
H 0.255 2.252 -0.346
H 1.415 1.689 -1.543
H 3.237 0.495 1.612
H 3.928 1.056 0.067
H 2.525 -0.350 -1.218
H 1.985 -2.544 -0.895
H 2.297 -2.537 0.908
H 0.928 1.378 2.131
H -0.696 0.935 2.176

Rotational constants (GHz): 0.734, 0.447, 0.386

**C[Si](C)(C)[C@H]1COC[C@@H]2C[C@@]21S(N)(=O)=O, C9H19NO3SSi**

34
C9H19NO3SSi
C 1.673 0.698 -2.204
Si 1.576 0.465 -0.349
C 3.111 -0.519 0.101
C 1.669 2.107 0.532
C 0.139 -0.647 0.273
C 0.378 -0.796 1.785
O -0.620 -1.550 2.450
C -1.811 -0.798 2.530
C -2.348 -0.479 1.162
C -2.317 -1.542 0.118
C -1.348 -0.381 0.020
S -1.827 0.768 -1.224
N -1.430 -0.006 -2.622
O -0.999 1.931 -1.118
O -3.253 0.882 -1.199
H 2.698 0.981 -2.452
H 1.450 -0.223 -2.745
H 1.020 1.497 -2.552
H 3.987 -0.034 -0.334
H 3.277 -0.583 1.176
H 3.070 -1.536 -0.295
H 1.854 1.978 1.599
H 2.504 2.683 0.127
H 0.759 2.688 0.399
H 0.362 -1.617 -0.186
H 1.315 -1.316 1.965
H 0.432 0.193 2.257
H -1.629 0.127 3.089
H -2.529 -1.403 3.082
H -3.181 0.209 1.127
H -3.135 -1.578 -0.584
H -1.860 -2.485 0.384
H -0.731 0.499 -3.146
H -2.256 -0.211 -3.164

Rotational constants (GHz): 0.607, 0.510, 0.339